Heats of reaction, computed (isolated molecules, 298.15 K, ±0.7 kcal/mol)

| reaction | type | heat of reaction (kcal/mol) | ΔG (kcal/mol) |
| --- | --- | --- | --- |
| C#CCS(=O)(=O)O + [H][H] ⇌ C=CCS(=O)(=O)O | hydrogenation of the C#C bond to C=C | -43.5 | -34.7 |
| Cc1ccc(C(C=O)C=CN)cc1 + NO ⇌ Cc1ccc(C(C=CN)C=NO)cc1 + O | oxime formation | -10.0 | -8.9 |
| CC(=O)OCOC(=O)CC(N)=O + ClCl ⇌ CC(=O)OC(Cl)OC(=O)CC(N)=O + Cl | chlorination of a saturated carbon | -27.5 | -26.8 |
| COOC=CCC(C)(C)C + Br ⇌ COOC(Br)CCC(C)(C)C | addition of hydrogen bromide to the C=C bond | -18.0 | -7.0 |